Conformers, computed (isolated molecules, atoms numbered as in the SMILES, hydrogens last, ±0.1 kcal/mol):

**NCC(=O)CC(=O)S**

| conformer | shape | ΔE (kcal/mol) |
| --- | --- | --- |
| 1 | H9-N1-C2-C3 46°; N1-C2-C3-O4 -7°; C2-C3-C5-C6 -81°; C3-C5-C6-O7 69°; C5-C6-S8-H15 178° | 0.00 |
| 2 | H9-N1-C2-C3 -61°; N1-C2-C3-O4 -4°; C2-C3-C5-C6 -89°; C3-C5-C6-O7 118°; C5-C6-S8-H15 4° | 0.00 |
| 3 | H9-N1-C2-C3 81°; N1-C2-C3-O4 -168°; C2-C3-C5-C6 -74°; C3-C5-C6-O7 -2°; C5-C6-S8-H15 178° | 0.14 |
| 4 | H9-N1-C2-C3 -48°; N1-C2-C3-O4 8°; C2-C3-C5-C6 82°; C3-C5-C6-O7 -14°; C5-C6-S8-H15 177° | 0.32 |
| 5 | H9-N1-C2-C3 -82°; N1-C2-C3-O4 171°; C2-C3-C5-C6 74°; C3-C5-C6-O7 -1°; C5-C6-S8-H15 1° | 0.90 |

**Cc1ccc(C(=O)CCC(=O)O)cc1**

| conformer | shape | ΔE (kcal/mol) |
| --- | --- | --- |
| 1 | C4-C5-C6-O7 1°; C5-C6-C8-C9 177°; C6-C8-C9-C10 -67°; C8-C9-C10-O11 -22°; C9-C10-O12-H24 179° | 0.00 |
| 2 | C4-C5-C6-O7 0°; C5-C6-C8-C9 -180°; C6-C8-C9-C10 180°; C8-C9-C10-O11 0°; C9-C10-O12-H24 180° | 0.48 |
| 3 | C4-C5-C6-O7 0°; C5-C6-C8-C9 179°; C6-C8-C9-C10 -61°; C8-C9-C10-O11 154°; C9-C10-O12-H24 -179° | 1.39 |